## Electron affinities of radicals, computed (isolated molecules, 298.15 K, ±0.5 kcal/mol)

radical: anion | electron affinity (kcal/mol)
COC(=O)[CH]OCC(F)(F)F: COC(=O)[CH-]OCC(F)(F)F | 41.2